**Bond lengths and angles of C#CCCC(OC)(OC)Oc1ccccc1, computed (gas phase, atoms numbered as in the SMILES, hydrogens last)**

bond: length (Å)
C1#C2: 1.205
C2-C3: 1.462
C3-C4: 1.532
C4-C5: 1.523
C5-O6: 1.385
O6-C7: 1.421
C5-O8: 1.382
O8-C9: 1.426
C5-O10: 1.425
O10-C11: 1.374
C11:C12: 1.392
C12:C13: 1.388
C13:C14: 1.391
C14:C15: 1.389
C15:C16: 1.392
C16:C11: 1.393

angle: value (degrees)
C1-C2-C3: 178.0
C2-C3-C4: 114.2
C3-C4-C5: 112.9
C4-C5-O6: 114.1
C4-C5-O8: 107.0
C4-C5-O10: 111.3
O6-C5-O8: 107.2
O6-C5-O10: 105.2
O8-C5-O10: 112.1
C5-O6-C7: 116.7
C5-O8-C9: 114.9
C5-O10-C11: 120.8
O10-C11-C12: 115.7
O10-C11-C16: 123.9